Tautomers, calculated (isolated molecules, 298.15 K, from a machine-learned potential, ±0.5 kcal/mol)

tautomer A: tautomer B | ΔH (A to B) (kcal/mol) | ΔG (A to B) (kcal/mol)
C#Cc1ncc(C(C)=O)cn1: C#Cc1ncc(C(=C)O)cn1 | 11.0 | 11.4
C#Cc1ncc(C(N)=O)cn1: C#Cc1ncc(C(=N)O)cn1 | 11.3 | 11.7
C#Cc1ncc(OC(C)=O)cn1: C#Cc1ncc(OC(=C)O)cn1 | 25.8 | 26.3
C=Cc1cnc(C(C)=O)nc1: C=Cc1cnc(C(=C)O)nc1 | 3.7 | 4.6